Calculated enthalpies of homolysis (gas phase, 298.15 K, ±0.5 kcal/mol):

**C1NC2CCC2CO1**

bond: radicals formed | enthalpy of homolysis (kcal/mol)
C-H: [CH]1NC2CCC2CO1 + [H] | 95.2
C-H: [CH]1OCNC2CCC12 + [H] | 95.2
N-H: C1[N]C2CCC2CO1 + [H] | 95.9
C-H: C1N[C]2CCC2CO1 + [H] | 96.0
C-H: [CH]1CC2COCNC12 + [H] | 100.6
C-H: C1NC2CC[C]2CO1 + [H] | 100.7
C-H: [CH]1CC2NCOCC12 + [H] | 101.2

**C1NC2CCC2CS1**

C-H: [CH]1NC2CCC2CS1 + [H] | 90.5
C-H: [CH]1SCNC2CCC12 + [H] | 92.3
N-H: C1[N]C2CCC2CS1 + [H] | 95.0
C-H: C1N[C]2CCC2CS1 + [H] | 95.7
C-H: C1NC2CC[C]2CS1 + [H] | 98.2
C-H: [CH]1CC2CSCNC12 + [H] | 100.8
C-H: [CH]1CC2NCSCC12 + [H] | 101.2

**C1NC2CCC2O1**

N-H: C1[N]C2CCC2O1 + [H] | 94.5
C-H: [CH]1NC2CCC2O1 + [H] | 94.7
C-H: [CH]1CC2NCOC12 + [H] | 99.7
C-H: [CH]1CC2OCNC12 + [H] | 99.9
C-H: C1NC2CC[C]2O1 + [H] | 101.1
C-H: C1N[C]2CCC2O1 + [H] | 101.7